Vibrations of NCc1nc2c(o1)CCN2, C6H9N3O (computed, isolated molecules, harmonic):

Frequencies (harmonic, cm-1): 46, 113, 166, 204, 210, 279, 315, 358, 494, 567, 648, 688, 700, 730, 800, 830, 876, 909, 936, 948, 981, 1029, 1082, 1122, 1142, 1181, 1191, 1227, 1261, 1284, 1322, 1352, 1371, 1396, 1417, 1475, 1490, 1507, 1520, 1582, 1681, 1698, 3028, 3032, 3050, 3098, 3108, 3126, 3508, 3555, 3583
Zero-point energy: 4.291 eV
Entropy at 298.15 K (vibrations below 60 cm^-1 counted as 60): 386.5 J/(mol K)
Rotational constants (GHz): 4.098, 0.834, 0.710